# Geometry of c1cc(C[C@@H]2CC[C@H]3CCCCC[C@@H]3C2)c2cnccc2c1, C21H27N, computed (gas phase, Å, at the energy minimum)

Rotational constants (GHz): 0.495, 0.145, 0.142

49
c1cc(C[C@@H]2CC[C@H]3CCCCC[C@@H]3C2)c2cnccc2c1
H -0.764 -5.103 -1.579
C -0.089 2.584 1.412
H -0.648 -2.415 -3.936
H -2.459 -1.368 -0.414
H 1.080 -2.213 -4.029
H -1.904 2.562 4.880
N 2.646 1.374 3.629
H 0.890 -4.304 -3.067
C 0.560 2.525 0.056
C 1.531 -0.269 -2.455
H -1.053 -3.359 0.056
H 0.207 1.699 5.939
H -0.042 3.109 -0.645
H -2.333 -1.663 -2.135
H -3.086 3.313 2.845
H -0.465 -0.267 -3.186
C -0.920 -4.091 -1.959
C 0.411 -3.532 -2.462
H -1.126 0.336 0.355
C 0.702 1.101 -0.497
H 1.088 -3.342 -1.624
C -0.643 0.392 -0.623
H 1.999 -0.203 -3.439
C 1.971 1.770 2.574
C 0.161 -0.936 -2.581
C -1.397 2.990 1.540
H 1.312 0.517 0.202
C -1.404 2.575 3.920
C 0.248 -2.278 -3.325
H 2.566 1.011 5.665
H 1.546 2.994 0.086
C -2.056 2.989 2.789
H 2.523 1.787 1.642
C 1.419 1.123 -1.843
H 2.181 -0.896 -1.836
C 1.986 1.349 4.817
H 2.408 1.574 -1.731
C -1.808 -1.793 -1.183
H 0.208 -1.545 -0.533
H 0.854 1.766 -2.528
C 0.609 2.172 2.586
H -1.307 0.980 -1.270
H -1.938 3.309 0.659
C -1.621 -3.278 -0.876
C -0.489 -1.015 -1.196
C 0.680 1.728 4.966
H -2.595 -3.732 -0.682
H -1.588 -4.188 -2.821
C -0.054 2.160 3.838